## Calculated bond dissociation enthalpy by substituent (gas phase, 298.15 K, ±1.8 kJ/mol)

substituent: molecule | product | bond dissociation enthalpy (kJ/mol)
- tert-butyl: CC(C)(C)C(CO)CCN | CC(C)(C)[CH]CO + [CH2]CN | 360
- phenoxy: NCCC(CO)Oc1ccccc1 | [CH2]CN + OC[CH]Oc1ccccc1 | 375
- 2-oxopropyl: CC(=O)CC(CO)CCN | CC(=O)C[CH]CO + [CH2]CN | 376
- hydroxy: NCCC(O)CO | [CH2]CN + O[CH]CO | 377
- fluoro: NCCC(F)CO | [CH2]CN + OC[CH]F | 393